# Tautomeric equilibria, computed (gas phase, 298.15 K, from a machine-learned potential, ±2 kJ/mol)

tautomer A,tautomer B,ΔH (A to B) (kJ/mol),ΔG (A to B) (kJ/mol),B at equilibrium (%)
CC(C)(C)CC(=CO)CN,CC(C)(C)CC(C=O)CN,-14,-17,>99
O=C1NC(O)=C(c2ccc(F)cc2)C1CCO,O=C1NC(=O)C(c2ccc(F)cc2)C1CCO,-78,-77,>99
O=C1N=C(O)C(CCO)C1c1ccc(F)cc1,O=C1NC(=O)C(c2ccc(F)cc2)C1CCO,-70,-71,>99
OCCc1c(O)[nH]c(O)c1-c1ccc(F)cc1,O=C1NC(=O)C(c2ccc(F)cc2)C1CCO,-121,-119,>99
OCCC1=C(O)N=C(O)C1c1ccc(F)cc1,O=C1NC(=O)C(c2ccc(F)cc2)C1CCO,-129,-129,>99
O=CC(O)COP(=O)(O)O,O=C(CO)COP(=O)(O)O,-10,-12,>99
O=P(O)(O)OC=C(O)CO,O=C(CO)COP(=O)(O)O,-49,-49,>99
O=P(O)(O)OCC(O)=CO,O=C(CO)COP(=O)(O)O,-36,-35,>99